**Reaction enthalpies from bond strengths, computed (isolated molecules, 298.15 K, bond dissociation enthalpies in kcal/mol, from a machine-learned potential, ±0.5 kcal/mol)**

BrCC(Br)c1cccs1 + CCl → CC(Br)(CBr)c1cccs1 + Cl
Broken: C-H in BrCC(Br)c1cccs1 83.8, C-Cl in CCl 83.6
Formed: C-C in CC(Br)(CBr)c1cccs1 74.6, H-Cl in Cl 103.0
ΔH = 167.4 - 177.6 = -10.2 kcal/mol